**Conformers, computed (isolated molecules, atoms numbered as in the SMILES, hydrogens last, ±0.004 eV)**

O/C=C\Cl:

conformer	shape	ΔE (eV)
1	H5-O1-C2-C3 0°	0.000
2	H5-O1-C2-C3 179°	0.176

7
O/C=C\Cl conformer 1, 0.000 eV
O 0.360 0.361 -1.436
C -0.042 0.646 -0.182
C -0.197 -0.234 0.806
Cl 0.126 -1.911 0.536
H 0.514 -0.590 -1.493
H -0.240 1.695 -0.025
H -0.521 0.034 1.795

7
O/C=C\Cl conformer 2, 0.176 eV
O -0.556 0.501 -1.208
C -0.200 -0.331 -0.198
C 0.501 0.081 0.855
Cl 1.026 1.706 1.038
H -1.037 0.005 -1.870
H -0.505 -1.366 -0.264
H 0.771 -0.596 1.647

O/C=C\OC(F)(F)F:

conformer	shape	ΔE (eV)
1	H9-O1-C2-C3 0°; C2-C3-O4-C5 -133°; C3-O4-C5-F6 -178°	0.000
2	H9-O1-C2-C3 0°; C2-C3-O4-C5 180°; C3-O4-C5-F6 180°	0.017
3	H9-O1-C2-C3 -178°; C2-C3-O4-C5 162°; C3-O4-C5-F6 61°	0.154
4	H9-O1-C2-C3 177°; C2-C3-O4-C5 -2°; C3-O4-C5-F6 -178°	0.288

11
O/C=C\OC(F)(F)F conformer 1, 0.000 eV
O -0.142 0.237 2.333
C -0.773 0.840 1.304
C -0.746 0.426 0.041
O -0.063 -0.764 -0.237
C 0.780 -0.710 -1.288
F 1.313 -1.906 -1.442
F 1.760 0.173 -1.105
F 0.152 -0.373 -2.415
H 0.327 -0.532 1.991
H -1.339 1.711 1.591
H -1.269 0.898 -0.771

11
O/C=C\OC(F)(F)F conformer 2, 0.017 eV
O -0.616 -2.399 0.199
C -0.406 -1.383 1.069
C -0.074 -0.144 0.724
O 0.066 0.124 -0.639
C 0.401 1.387 -0.955
F 0.496 1.468 -2.267
F 1.566 1.748 -0.418
F -0.508 2.268 -0.537
H -0.487 -2.070 -0.696
H -0.530 -1.659 2.102
H 0.093 0.660 1.418

11
O/C=C\OC(F)(F)F conformer 3, 0.154 eV
O 0.749 -1.770 1.346
C -0.349 -1.484 0.600
C -0.519 -0.302 0.020
O 0.432 0.692 0.194
C 0.384 1.693 -0.700
F -0.783 2.346 -0.668
F 0.548 1.264 -1.953
F 1.348 2.543 -0.414
H 0.700 -2.679 1.642
H -1.113 -2.240 0.489
H -1.396 -0.062 -0.557

11
O/C=C\OC(F)(F)F conformer 4, 0.288 eV
O 1.048 -0.409 -1.244
C 0.332 -1.254 -0.458
C -0.511 -0.904 0.512
O -0.894 0.333 0.996
C -0.372 1.478 0.510
F -0.915 2.468 1.200
F -0.655 1.663 -0.774
F 0.946 1.542 0.659
H 1.600 -0.926 -1.830
H 0.444 -2.315 -0.629
H -1.023 -1.677 1.057